# Isomers, calculated (gas phase, 298.15 K)

## C10H11FN6S (±1.2 kJ/mol)

isomer                             relative enthalpy (kJ/mol)
C=Cc1c(N)nn(/C=C\c2cn[nH]n2)c1SCF  14.8
C=Cc1c(N)nn(/C=C/c2cn[nH]n2)c1SCF  0.0

## C16H14N4O (±4 kJ/mol)

isomer                                 relative enthalpy (kJ/mol)
CN(c1cccc(/C=N/O)c1)c1cccc2cnncc12     261.7
C#Cc1cccc2cc(CCn3cnc(OC)n3)ncc12       195.1
OCCc1ccc(/C=C/c2ccc3ccnnc3n2)nc1       153.1
O/N=C/c1ccnc2ccc(NCc3ccccc3)nc12       120.2
CC(=O)c1cc(CNc2ccccc2)c2ncnnc2c1       102.2
CN(CC(=O)c1cccnc1)c1cnc2cccnc2c1       65.6
CC(=O)Nc1ccccc1Cc1cncc2cnncc12         48.7
O=C(Nc1ccc2c3c(ncc2c1)CC3)Nc1ccc[nH]1  37.7
O=C(Cc1ccnc(Nc2ccc[nH]2)c1)c1ccncc1    36.4
CN(C(=O)Nc1ccc2ccccc2c1)c1cccnn1       14.6
N#Cc1ccc(C(=O)N2CCc3cncnc3CC2)cc1      0.0

## C7H7N3O2 (±0.9 kJ/mol)

isomer                        relative enthalpy (kJ/mol)
C#Cc1c[nH]nc1[C@@H](O)/C=N\O  5.0
C#Cc1c[nH]nc1[C@@H](O)/C=N/O  0.0

## C9H12O2 (±0.9 kJ/mol)

isomer              relative enthalpy (kJ/mol)
CC#CCC(=O)/C=C\COC  2.9
CC#CCC(=O)/C=C/COC  0.0